Au clusters, the lowest found of each size (errors not measured), calculated

cluster,shape,energy per atom above Au16 (eV)
Au4,flat,0.84
Au6,flat,0.43
Au8,flat,0.34
Au10,flat,0.24
Au12,compact,0.15
Au14,compact,0.05
Au16,compact,0.00


Cd12 clusters (machine-learned potential, ±0.5 kcal/mol)

| isomer | shape | neighbours per atom | mean bond (Å) | relative energy (kcal/mol) |
| --- | --- | --- | --- | --- |
| A | compact | 4.5 | 3.02 | 0 |
| B | compact | 4.8 | 3.12 | 3 |
| C | compact | 4.7 | 3.08 | 3 |
| D | compact | 4.5 | 3.02 | 4 |

Isomer A (Å):
Cd (-2.74, 1.13, -0.29); Cd (1.15, 2.60, -1.29); Cd (3.67, 5.40, 0.40); Cd (0.33, 3.48, 1.58); Cd (4.33, 2.71, 1.35); Cd (2.00, 0.98, 1.11); Cd (-0.01, -0.16, -0.78); Cd (-1.27, 1.69, -2.81); Cd (-2.62, 3.10, 1.93); Cd (0.88, 5.49, -0.56); Cd (-1.61, 3.94, -0.80); Cd (-0.81, 0.69, 2.05)

Isomer B (Å):
Cd (-2.36, -0.56, -0.89); Cd (-4.11, -1.26, 1.75); Cd (1.00, 1.64, 0.71); Cd (-1.78, 0.94, 1.72); Cd (1.72, -1.39, 0.53); Cd (-1.50, 2.48, -1.00); Cd (3.49, 0.63, -1.08); Cd (-1.11, -2.10, 1.55); Cd (0.66, -0.18, 3.11); Cd (1.27, -4.30, 1.91); Cd (0.42, 0.14, -1.90); Cd (-0.29, -2.75, -1.30)

Isomer C (Å):
atom,x,y,z
Cd,-0.924,-1.396,2.200
Cd,-2.767,-2.060,-0.221
Cd,-0.073,1.246,-1.107
Cd,1.441,-1.008,0.314
Cd,-5.646,-3.286,0.135
Cd,-0.395,-1.659,-2.091
Cd,-4.117,-1.234,2.636
Cd,0.344,1.328,1.866
Cd,-0.206,-3.560,0.246
Cd,-2.739,0.251,-2.158
Cd,2.302,-0.168,-2.576
Cd,-2.445,0.855,0.778


Mg13 clusters (±0.05 eV)

| isomer | shape | neighbours per atom | mean bond (Å) | relative energy (eV) |
| --- | --- | --- | --- | --- |
| A | long | 4.9 | 3.06 | 0.0 |
| B | long | 5.1 | 3.04 | 0.0 |
| C | compact | 5.2 | 3.09 | 0.1 |
| D | compact | 5.1 | 3.05 | 0.1 |

Isomer A (Å):
Mg -2.294 -3.501 -2.786
Mg 3.136 -1.611 -0.470
Mg -1.575 -1.957 -5.284
Mg 2.696 -2.830 -3.275
Mg 1.389 -0.149 -2.802
Mg 2.541 0.901 1.000
Mg 0.206 -4.152 -4.264
Mg 1.343 -1.696 1.933
Mg -1.653 -0.533 -2.559
Mg -0.172 0.083 -0.034
Mg 0.253 -2.720 -1.464
Mg -0.382 0.801 -4.993
Mg 1.379 -1.523 -5.630

Isomer B (Å):
atom,x,y,z
Mg,0.119,2.280,-0.430
Mg,1.073,0.169,-2.365
Mg,3.050,1.598,-0.629
Mg,3.529,-3.273,0.240
Mg,3.966,-0.549,1.217
Mg,1.161,-1.795,1.724
Mg,-0.757,3.162,2.347
Mg,1.124,-2.596,-1.280
Mg,-2.678,1.774,0.656
Mg,-1.093,0.186,2.669
Mg,3.789,-1.143,-1.797
Mg,-0.811,-0.705,-0.228
Mg,1.723,1.120,1.995

Isomer C (Å):
Mg -0.446 -2.361 -1.481
Mg -1.550 2.755 0.658
Mg 1.066 1.656 2.135
Mg 0.349 3.158 -1.695
Mg 0.780 -3.345 1.094
Mg 1.439 0.168 -1.880
Mg 2.954 2.248 -0.252
Mg -1.518 0.678 -1.732
Mg 2.538 -2.855 -1.281
Mg -0.793 -0.319 0.855
Mg 2.574 -0.557 0.771
Mg 0.969 4.395 0.838
Mg 0.772 -1.183 3.178